**Conformers, calculated (isolated molecules, atoms numbered as in the SMILES, hydrogens last, machine-learned potential, ±0.004 eV)**

**CC(=O)Oc1ccc(-c2ccc(N)cc2)[nH]1**

conformer,shape,relative energy (eV)
1,C1-C2-O4-C5 179°; C2-O4-C5-C6 -176°; C7-C8-C9-C10 25°; C11-C12-N13-H24 156°; hydrogen bond N16-H···O3 2.04 Å,0.000
2,C1-C2-O4-C5 -179°; C2-O4-C5-C6 4°; C7-C8-C9-C10 -153°; C11-C12-N13-H24 26°,0.077
3,C1-C2-O4-C5 -2°; C2-O4-C5-C6 87°; C7-C8-C9-C10 27°; C11-C12-N13-H24 156°,0.199
4,C1-C2-O4-C5 2°; C2-O4-C5-C6 -87°; C7-C8-C9-C10 -28°; C11-C12-N13-H24 157°,0.199
5,C1-C2-O4-C5 0°; C2-O4-C5-C6 84°; C7-C8-C9-C10 -30°; C11-C12-N13-H24 27°,0.204

**CCc1occ(O[C@H](C)Br)c1N**

conformer,shape,relative energy (eV)
1,C1-C2-C3-O4 -71°; C5-C6-O7-C8 -10°; C6-O7-C8-C9 -165°; C6-C11-N12-H23 18°,0.000
2,C1-C2-C3-O4 72°; C5-C6-O7-C8 -109°; C6-O7-C8-C9 -165°; C6-C11-N12-H23 175°,0.021
3,C1-C2-C3-O4 -62°; C5-C6-O7-C8 -111°; C6-O7-C8-C9 -167°; C6-C11-N12-H23 178°,0.026
4,C1-C2-C3-O4 -73°; C5-C6-O7-C8 82°; C6-O7-C8-C9 44°; C6-C11-N12-H23 -162°,0.064

**CP(C)CCCC(N)=O**

conformer,shape,relative energy (eV)
1,C1-P2-C4-C5 -172°; P2-C4-C5-C6 -55°; C4-C5-C6-C7 -58°; C5-C6-C7-N8 108°; C6-C7-N8-H22 -172°,0.000
2,C1-P2-C4-C5 74°; P2-C4-C5-C6 -177°; C4-C5-C6-C7 68°; C5-C6-C7-N8 -154°; C6-C7-N8-H22 -6°,0.040
3,C1-P2-C4-C5 -176°; P2-C4-C5-C6 -66°; C4-C5-C6-C7 -179°; C5-C6-C7-N8 -178°; C6-C7-N8-H22 174°,0.075
4,C1-P2-C4-C5 -45°; P2-C4-C5-C6 -172°; C4-C5-C6-C7 68°; C5-C6-C7-N8 -154°; C6-C7-N8-H22 -5°,0.081
5,C1-P2-C4-C5 -174°; P2-C4-C5-C6 -178°; C4-C5-C6-C7 -179°; C5-C6-C7-N8 -173°; C6-C7-N8-H22 176°,0.083

**O=N[C@H](C[SiH3])B(O)O**

conformer,shape,relative energy (eV)
1,O1-N2-C3-C4 -164°; N2-C3-C4-Si5 157°; N2-C3-B6-O7 -50°; C3-B6-O7-H15 2°; C3-B6-O8-H16 179°; hydrogen bond O7-H···O1 2.14 Å,0.000
2,O1-N2-C3-C4 -168°; N2-C3-C4-Si5 72°; N2-C3-B6-O7 -41°; C3-B6-O7-H15 1°; C3-B6-O8-H16 177°; hydrogen bond O7-H···O1 2.08 Å,0.014
3,O1-N2-C3-C4 42°; N2-C3-C4-Si5 175°; N2-C3-B6-O7 -130°; C3-B6-O7-H15 4°; C3-B6-O8-H16 -5°; hydrogen bond O8-H···O1 2.25 Å,0.133
4,O1-N2-C3-C4 14°; N2-C3-C4-Si5 70°; N2-C3-B6-O7 -136°; C3-B6-O7-H15 -176°; C3-B6-O8-H16 178°,0.199

16
O=N[C@H](C[SiH3])B(O)O conformer 1, 0.000 eV
O 1.838 1.151 2.079
N 1.268 0.122 1.791
C 0.348 0.253 0.626
C -0.593 -0.944 0.579
Si -2.191 -0.612 -0.342
B 1.246 0.479 -0.681
O 2.227 1.413 -0.715
O 0.998 -0.291 -1.768
H -0.189 1.195 0.794
H -0.093 -1.805 0.135
H -0.865 -1.226 1.600
H -2.912 0.481 0.348
H -1.947 -0.198 -1.735
H -3.033 -1.823 -0.331
H 2.326 1.870 0.126
H 1.571 -0.067 -2.505

16
O=N[C@H](C[SiH3])B(O)O conformer 2, 0.014 eV
O -0.804 -2.041 -1.453
N -1.026 -0.938 -0.999
C 0.100 -0.367 -0.226
C -0.389 0.857 0.545
Si -1.505 0.448 1.995
B 1.336 -0.100 -1.213
O 1.689 -0.979 -2.179
O 2.056 1.032 -1.023
H 0.445 -1.167 0.443
H 0.473 1.415 0.913
H -0.906 1.525 -0.147
H -2.658 -0.362 1.557
H -1.990 1.682 2.642
H -0.732 -0.342 2.978
H 1.112 -1.749 -2.204
H 2.800 1.088 -1.628

16
O=N[C@H](C[SiH3])B(O)O conformer 3, 0.133 eV
O 2.265 -1.532 0.453
N 1.991 -1.019 -0.610
C 0.739 -0.219 -0.582
C 0.607 0.632 0.687
Si -0.894 1.758 0.696
B -0.480 -1.266 -0.700
O -1.485 -1.118 -1.597
O -0.561 -2.315 0.147
H 0.798 0.411 -1.471
H 0.569 -0.012 1.567
H 1.501 1.252 0.794
H -0.919 2.552 -0.551
H -0.822 2.672 1.851
H -2.132 0.960 0.768
H -1.372 -0.374 -2.186
H 0.197 -2.381 0.735

16
O=N[C@H](C[SiH3])B(O)O conformer 4, 0.199 eV
O -1.566 -1.714 0.290
N -1.417 -0.738 0.986
C -0.346 0.184 0.536
C 0.152 -0.054 -0.893
Si -1.082 0.394 -2.236
B 0.857 0.027 1.567
O 1.463 1.167 1.996
O 1.230 -1.238 1.894
H -0.769 1.182 0.671
H 1.045 0.554 -1.061
H 0.452 -1.097 -1.003
H -2.364 -0.311 -2.073
H -1.338 1.849 -2.172
H -0.513 0.071 -3.560
H 2.223 1.041 2.567
H 1.975 -1.317 2.491